## Bond strengths, calculated (isolated molecules, 298.15 K, some bonds left out, ±0.6 kcal/mol)

### C=Cc1ccc(NC(C)=O)cc1

{"bond": "C-N", "radicals_formed": "C=Cc1ccc([NH])cc1 + C[C]=O (acetyl radical)", "bond_dissociation_enthalpy_kcal_per_mol": 80.8}
{"bond": "C-C", "radicals_formed": "C=Cc1ccc(N[C]=O)cc1 + [CH3] (methyl radical)", "bond_dissociation_enthalpy_kcal_per_mol": 87.9}
{"bond": "N-H", "radicals_formed": "C=Cc1ccc([N]C(C)=O)cc1 + [H] (hydrogen atom)", "bond_dissociation_enthalpy_kcal_per_mol": 94.1}
{"bond": "C-H", "radicals_formed": "[CH2]C(=O)Nc1ccc(C=C)cc1 + [H] (hydrogen atom)", "bond_dissociation_enthalpy_kcal_per_mol": 97.8}
{"bond": "C-H", "radicals_formed": "C=[C]c1ccc(NC(C)=O)cc1 + [H] (hydrogen atom)", "bond_dissociation_enthalpy_kcal_per_mol": 103.0}
{"bond": "C-N", "radicals_formed": "C=Cc1cc[c]cc1 + CC([NH])=O", "bond_dissociation_enthalpy_kcal_per_mol": 110.1}
{"bond": "C-H", "radicals_formed": "[CH]=Cc1ccc(NC(C)=O)cc1 + [H] (hydrogen atom)", "bond_dissociation_enthalpy_kcal_per_mol": 110.9}
{"bond": "C-H", "radicals_formed": "C=Cc1[c]cc(NC(C)=O)cc1 + [H] (hydrogen atom)", "bond_dissociation_enthalpy_kcal_per_mol": 112.3}
{"bond": "C-H", "radicals_formed": "C=Cc1c[c]c(NC(C)=O)cc1 + [H] (hydrogen atom)", "bond_dissociation_enthalpy_kcal_per_mol": 112.8}
{"bond": "C-C", "radicals_formed": "[CH]=C (vinyl radical) + CC(=O)Nc1cc[c]cc1", "bond_dissociation_enthalpy_kcal_per_mol": 116.8}

### C=Cc1ccc(OP(=O)(OC)OC)cc1

{"bond": "O-P", "radicals_formed": "C=Cc1ccc([O])cc1 + CO[P](=O)OC", "bond_dissociation_enthalpy_kcal_per_mol": 88.0}
{"bond": "C-O", "radicals_formed": "C=Cc1ccc(OP([O])(=O)OC)cc1 + [CH3] (methyl radical)", "bond_dissociation_enthalpy_kcal_per_mol": 90.7}
{"bond": "C-H", "radicals_formed": "[CH2]OP(=O)(OC)Oc1ccc(C=C)cc1 + [H] (hydrogen atom)", "bond_dissociation_enthalpy_kcal_per_mol": 100.0}
{"bond": "C-H", "radicals_formed": "C=[C]c1ccc(OP(=O)(OC)OC)cc1 + [H] (hydrogen atom)", "bond_dissociation_enthalpy_kcal_per_mol": 103.5}
{"bond": "C-O", "radicals_formed": "C=Cc1cc[c]cc1 + COP([O])(=O)OC", "bond_dissociation_enthalpy_kcal_per_mol": 105.6}
{"bond": "C-H", "radicals_formed": "[CH]=Cc1ccc(OP(=O)(OC)OC)cc1 + [H] (hydrogen atom)", "bond_dissociation_enthalpy_kcal_per_mol": 111.4}
{"bond": "C-H", "radicals_formed": "C=Cc1[c]cc(OP(=O)(OC)OC)cc1 + [H] (hydrogen atom)", "bond_dissociation_enthalpy_kcal_per_mol": 112.3}
{"bond": "O-P", "radicals_formed": "C=Cc1ccc(O[P](=O)OC)cc1 + C[O] (methoxy radical)", "bond_dissociation_enthalpy_kcal_per_mol": 112.4}
{"bond": "C-H", "radicals_formed": "C=Cc1c[c]c(OP(=O)(OC)OC)cc1 + [H] (hydrogen atom)", "bond_dissociation_enthalpy_kcal_per_mol": 114.7}
{"bond": "C-C", "radicals_formed": "[CH]=C (vinyl radical) + COP(=O)(OC)Oc1cc[c]cc1", "bond_dissociation_enthalpy_kcal_per_mol": 116.4}

### CC#Cc1ccc([Si](C)(C)C)cc1

{"bond": "C-H", "radicals_formed": "[CH2]C#Cc1ccc([Si](C)(C)C)cc1 + [H] (hydrogen atom)", "bond_dissociation_enthalpy_kcal_per_mol": 88.2}
{"bond": "C-Si", "radicals_formed": "CC#Cc1ccc([Si](C)C)cc1 + [CH3] (methyl radical)", "bond_dissociation_enthalpy_kcal_per_mol": 93.7}
{"bond": "C-H", "radicals_formed": "[CH2][Si](C)(C)c1ccc(C#CC)cc1 + [H] (hydrogen atom)", "bond_dissociation_enthalpy_kcal_per_mol": 101.4}
{"bond": "C-Si", "radicals_formed": "CC#Cc1cc[c]cc1 + C[Si](C)C", "bond_dissociation_enthalpy_kcal_per_mol": 103.4}
{"bond": "C-H", "radicals_formed": "CC#Cc1c[c]c([Si](C)(C)C)cc1 + [H] (hydrogen atom)", "bond_dissociation_enthalpy_kcal_per_mol": 110.7}
{"bond": "C-H", "radicals_formed": "CC#Cc1[c]cc([Si](C)(C)C)cc1 + [H] (hydrogen atom)", "bond_dissociation_enthalpy_kcal_per_mol": 113.3}
{"bond": "C-C", "radicals_formed": "[CH3] (methyl radical) + [C]#Cc1ccc([Si](C)(C)C)cc1", "bond_dissociation_enthalpy_kcal_per_mol": 123.1}
{"bond": "C-C", "radicals_formed": "[C]#CC + C[Si](C)(C)c1cc[c]cc1", "bond_dissociation_enthalpy_kcal_per_mol": 139.4}

### CC(=O)Cc1ccc(Br)cc1

{"bond": "C-C", "radicals_formed": "C[C]=O (acetyl radical) + [CH2]c1ccc(Br)cc1", "bond_dissociation_enthalpy_kcal_per_mol": 70.8}
{"bond": "C-Br", "radicals_formed": "CC(=O)Cc1cc[c]cc1 + [Br] (bromine atom)", "bond_dissociation_enthalpy_kcal_per_mol": 82.2}
{"bond": "C-H", "radicals_formed": "CC(=O)[CH]c1ccc(Br)cc1 + [H] (hydrogen atom)", "bond_dissociation_enthalpy_kcal_per_mol": 83.5}
{"bond": "C-C", "radicals_formed": "[CH3] (methyl radical) + O=[C]Cc1ccc(Br)cc1", "bond_dissociation_enthalpy_kcal_per_mol": 85.0}
{"bond": "C-H", "radicals_formed": "[CH2]C(=O)Cc1ccc(Br)cc1 + [H] (hydrogen atom)", "bond_dissociation_enthalpy_kcal_per_mol": 96.4}
{"bond": "C-C", "radicals_formed": "[CH2]C(C)=O + Brc1cc[c]cc1", "bond_dissociation_enthalpy_kcal_per_mol": 97.4}
{"bond": "C-H", "radicals_formed": "CC(=O)Cc1[c]cc(Br)cc1 + [H] (hydrogen atom)", "bond_dissociation_enthalpy_kcal_per_mol": 112.7}
{"bond": "C-H", "radicals_formed": "CC(=O)Cc1c[c]c(Br)cc1 + [H] (hydrogen atom)", "bond_dissociation_enthalpy_kcal_per_mol": 114.1}

### CC(=O)Cc1ccc(C(F)(F)F)cc1

{"bond": "C-C", "radicals_formed": "C[C]=O (acetyl radical) + [CH2]c1ccc(C(F)(F)F)cc1", "bond_dissociation_enthalpy_kcal_per_mol": 70.9}
{"bond": "C-H", "radicals_formed": "CC(=O)[CH]c1ccc(C(F)(F)F)cc1 + [H] (hydrogen atom)", "bond_dissociation_enthalpy_kcal_per_mol": 84.3}
{"bond": "C-C", "radicals_formed": "[CH3] (methyl radical) + O=[C]Cc1ccc(C(F)(F)F)cc1", "bond_dissociation_enthalpy_kcal_per_mol": 85.0}
{"bond": "C-H", "radicals_formed": "[CH2]C(=O)Cc1ccc(C(F)(F)F)cc1 + [H] (hydrogen atom)", "bond_dissociation_enthalpy_kcal_per_mol": 96.4}
{"bond": "C-C", "radicals_formed": "[CH2]C(C)=O + FC(F)(F)c1cc[c]cc1", "bond_dissociation_enthalpy_kcal_per_mol": 97.2}
{"bond": "C-C", "radicals_formed": "CC(=O)Cc1cc[c]cc1 + F[C](F)F", "bond_dissociation_enthalpy_kcal_per_mol": 110.7}
{"bond": "C-H", "radicals_formed": "CC(=O)Cc1[c]cc(C(F)(F)F)cc1 + [H] (hydrogen atom)", "bond_dissociation_enthalpy_kcal_per_mol": 113.3}
{"bond": "C-H", "radicals_formed": "CC(=O)Cc1c[c]c(C(F)(F)F)cc1 + [H] (hydrogen atom)", "bond_dissociation_enthalpy_kcal_per_mol": 114.1}
{"bond": "C-F", "radicals_formed": "CC(=O)Cc1ccc([C](F)F)cc1 + [F] (fluorine atom)", "bond_dissociation_enthalpy_kcal_per_mol": 119.1}

### CC(=O)Cc1ccc(CC#N)cc1

{"bond": "C-C", "radicals_formed": "C[C]=O (acetyl radical) + [CH2]c1ccc(CC#N)cc1", "bond_dissociation_enthalpy_kcal_per_mol": 71.2}
{"bond": "C-H", "radicals_formed": "CC(=O)Cc1ccc([CH]C#N)cc1 + [H] (hydrogen atom)", "bond_dissociation_enthalpy_kcal_per_mol": 82.1}
{"bond": "C-H", "radicals_formed": "CC(=O)[CH]c1ccc(CC#N)cc1 + [H] (hydrogen atom)", "bond_dissociation_enthalpy_kcal_per_mol": 83.8}
{"bond": "C-C", "radicals_formed": "[CH3] (methyl radical) + N#CCc1ccc(C[C]=O)cc1", "bond_dissociation_enthalpy_kcal_per_mol": 85.4}
{"bond": "C-C", "radicals_formed": "CC(=O)Cc1cc[c]cc1 + [CH2]C#N", "bond_dissociation_enthalpy_kcal_per_mol": 95.6}
{"bond": "C-H", "radicals_formed": "[CH2]C(=O)Cc1ccc(CC#N)cc1 + [H] (hydrogen atom)", "bond_dissociation_enthalpy_kcal_per_mol": 96.4}
{"bond": "C-C", "radicals_formed": "[CH2]C(C)=O + N#CCc1cc[c]cc1", "bond_dissociation_enthalpy_kcal_per_mol": 97.4}
{"bond": "C-C", "radicals_formed": "[CH2]c1ccc(CC(C)=O)cc1 + [C]#N", "bond_dissociation_enthalpy_kcal_per_mol": 107.6}
{"bond": "C-H", "radicals_formed": "CC(=O)Cc1c[c]c(CC#N)cc1 + [H] (hydrogen atom)", "bond_dissociation_enthalpy_kcal_per_mol": 112.7}
{"bond": "C-H", "radicals_formed": "CC(=O)Cc1[c]cc(CC#N)cc1 + [H] (hydrogen atom)", "bond_dissociation_enthalpy_kcal_per_mol": 112.9}

### CC(=O)Cc1ccc(F)cc1

{"bond": "C-C", "radicals_formed": "C[C]=O (acetyl radical) + [CH2]c1ccc(F)cc1", "bond_dissociation_enthalpy_kcal_per_mol": 71.1}
{"bond": "C-C", "radicals_formed": "[CH3] (methyl radical) + O=[C]Cc1ccc(F)cc1", "bond_dissociation_enthalpy_kcal_per_mol": 85.0}
{"bond": "C-H", "radicals_formed": "[CH2]C(=O)Cc1ccc(F)cc1 + [H] (hydrogen atom)", "bond_dissociation_enthalpy_kcal_per_mol": 96.4}
{"bond": "C-C", "radicals_formed": "[CH2]C(C)=O + Fc1cc[c]cc1", "bond_dissociation_enthalpy_kcal_per_mol": 97.5}
{"bond": "C-H", "radicals_formed": "CC(=O)Cc1[c]cc(F)cc1 + [H] (hydrogen atom)", "bond_dissociation_enthalpy_kcal_per_mol": 112.9}
{"bond": "C-H", "radicals_formed": "CC(=O)Cc1c[c]c(F)cc1 + [H] (hydrogen atom)", "bond_dissociation_enthalpy_kcal_per_mol": 115.2}
{"bond": "C-F", "radicals_formed": "CC(=O)Cc1cc[c]cc1 + [F] (fluorine atom)", "bond_dissociation_enthalpy_kcal_per_mol": 126.5}

### CC(=O)Nc1ccc(C(=O)OO)cc1

{"bond": "O-O", "radicals_formed": "CC(=O)Nc1ccc(C([O])=O)cc1 + [OH] (hydroxyl radical)", "bond_dissociation_enthalpy_kcal_per_mol": 45.3}
{"bond": "C-O", "radicals_formed": "CC(=O)Nc1ccc([C]=O)cc1 + [O]O", "bond_dissociation_enthalpy_kcal_per_mol": 82.3}
{"bond": "C-N", "radicals_formed": "C[C]=O (acetyl radical) + [NH]c1ccc(C(=O)OO)cc1", "bond_dissociation_enthalpy_kcal_per_mol": 84.1}
{"bond": "C-C", "radicals_formed": "[CH3] (methyl radical) + O=[C]Nc1ccc(C(=O)OO)cc1", "bond_dissociation_enthalpy_kcal_per_mol": 88.6}
{"bond": "O-H", "radicals_formed": "CC(=O)Nc1ccc(C(=O)O[O])cc1 + [H] (hydrogen atom)", "bond_dissociation_enthalpy_kcal_per_mol": 97.0}
{"bond": "C-H", "radicals_formed": "[CH2]C(=O)Nc1ccc(C(=O)OO)cc1 + [H] (hydrogen atom)", "bond_dissociation_enthalpy_kcal_per_mol": 98.0}
{"bond": "N-H", "radicals_formed": "CC(=O)[N]c1ccc(C(=O)OO)cc1 + [H] (hydrogen atom)", "bond_dissociation_enthalpy_kcal_per_mol": 98.1}
{"bond": "C-N", "radicals_formed": "CC([NH])=O + O=C(OO)c1cc[c]cc1", "bond_dissociation_enthalpy_kcal_per_mol": 110.7}
{"bond": "C-H", "radicals_formed": "CC(=O)Nc1[c]cc(C(=O)OO)cc1 + [H] (hydrogen atom)", "bond_dissociation_enthalpy_kcal_per_mol": 113.5}
{"bond": "C-H", "radicals_formed": "CC(=O)Nc1c[c]c(C(=O)OO)cc1 + [H] (hydrogen atom)", "bond_dissociation_enthalpy_kcal_per_mol": 113.8}